# Geometry, computed (gas phase, Å, at the energy minimum)

## CS(=O)(=O)N1CCC(Cc2ccccc2)CC1, C13H19NO2S

36
C13H19NO2S
C -4.349 -0.455 1.862
S -4.121 0.296 0.277
O -4.923 -0.431 -0.654
O -4.281 1.703 0.450
N -2.559 0.033 -0.126
C -1.537 0.755 0.636
C -0.257 0.823 -0.180
C 0.218 -0.567 -0.589
C 1.483 -0.511 -1.449
C 2.665 0.058 -0.712
C 3.325 -0.710 0.249
C 4.388 -0.186 0.974
C 4.811 1.121 0.747
C 4.165 1.893 -0.211
C 3.100 1.363 -0.934
C -0.907 -1.298 -1.313
C -2.175 -1.335 -0.475
H -4.140 -1.519 1.786
H -3.690 0.026 2.581
H -5.387 -0.296 2.141
H -1.917 1.749 0.853
H -1.338 0.238 1.586
H 0.512 1.332 0.404
H -0.443 1.421 -1.077
H 0.456 -1.126 0.325
H 1.719 -1.521 -1.792
H 1.278 0.089 -2.340
H 3.005 -1.729 0.427
H 4.889 -0.796 1.712
H 5.638 1.530 1.310
H 4.490 2.907 -0.398
H 2.602 1.969 -1.680
H -0.605 -2.321 -1.546
H -1.124 -0.793 -2.257
H -1.993 -1.922 0.436
H -2.996 -1.788 -1.023

Rotational constants (GHz): 1.195, 0.169, 0.163

## NC[C@@H]1C[C@H](N)[C@@H]2O[C@@H](/N=N/c3cccs3)C[C@@H]2[C@@H]1O, C13H20N4O2S

40
C13H20N4O2S
N -3.322 -1.998 2.509
C -3.187 -0.648 3.074
C -2.271 0.227 2.223
C -2.786 0.405 0.798
C -1.986 1.476 0.074
N -2.516 1.668 -1.272
C -0.496 1.157 0.099
O -0.235 0.085 -0.803
C 0.986 -0.522 -0.449
N 1.999 -0.074 -1.413
N 2.626 -1.037 -1.902
C 3.620 -0.656 -2.820
C 4.054 0.581 -3.231
C 5.084 0.481 -4.194
C 5.407 -0.819 -4.490
S 4.467 -1.929 -3.601
C 1.362 -0.012 0.950
C 0.084 0.679 1.432
C -0.827 -0.278 2.207
O -0.722 -1.571 1.635
H -3.879 -1.970 1.664
H -3.806 -2.605 3.156
H -4.152 -0.144 3.188
H -2.754 -0.754 4.070
H -2.255 1.212 2.705
H -3.838 0.697 0.799
H -2.694 -0.533 0.246
H -2.118 2.418 0.616
H -2.255 0.865 -1.833
H -2.066 2.465 -1.708
H 0.060 2.045 -0.234
H 0.870 -1.602 -0.505
H 3.640 1.499 -2.848
H 5.569 1.329 -4.652
H 6.149 -1.173 -5.185
H 2.175 0.709 0.860
H 1.676 -0.828 1.595
H 0.306 1.533 2.073
H -0.461 -0.313 3.243
H -1.507 -2.065 1.925

Rotational constants (GHz): 0.821, 0.125, 0.117

## CC(=O)NC(=O)C(=O)c1ccc([N+](=O)[O-])cc1, C10H8N2O5

25
C10H8N2O5
C 3.973 1.821 1.399
C 3.679 2.113 -0.039
O 4.380 2.790 -0.749
N 2.508 1.569 -0.600
C 1.577 0.749 -0.033
O 1.589 0.320 1.100
C 0.473 0.383 -1.053
O 0.652 0.679 -2.216
C -0.750 -0.335 -0.610
C -1.500 -0.965 -1.610
C -2.673 -1.628 -1.295
C -3.088 -1.633 0.030
N -4.336 -2.333 0.374
O -4.940 -2.884 -0.533
O -4.686 -2.318 1.544
C -2.376 -1.008 1.039
C -1.191 -0.359 0.716
H 3.150 2.146 2.031
H 4.079 0.749 1.554
H 4.888 2.340 1.661
H 2.366 1.783 -1.578
H -1.147 -0.928 -2.630
H -3.265 -2.130 -2.043
H -2.746 -1.038 2.051
H -0.615 0.120 1.489

Rotational constants (GHz): 1.655, 0.177, 0.161

## O/N=C/[C@@H]1N[C@@H](C(F)F)[C@@H](OC(F)(F)F)[C@@H]1F, C7H8F6N2O2

25
C7H8F6N2O2
O -2.866 2.717 -1.464
N -1.907 2.215 -0.582
C -2.267 1.092 -0.106
C -1.379 0.417 0.908
N -0.089 1.048 1.128
C 0.744 0.676 -0.012
C 2.197 0.940 0.294
F 2.351 2.274 0.514
F 2.949 0.621 -0.788
C 0.401 -0.798 -0.238
O 1.410 -1.615 0.378
C 1.582 -2.826 -0.177
F 2.486 -3.475 0.529
F 2.001 -2.751 -1.440
F 0.453 -3.542 -0.187
C -0.955 -0.988 0.458
F -1.884 -1.555 -0.389
H -2.479 3.548 -1.747
H -3.209 0.634 -0.390
H -1.932 0.357 1.847
H -0.175 2.054 1.202
H 0.499 1.240 -0.919
H 2.572 0.405 1.161
H 0.328 -1.041 -1.295
H -0.831 -1.648 1.313

Rotational constants (GHz): 0.618, 0.329, 0.245

## O/N=C/[C@@H]1N[C@H](C(F)F)[C@@H](OC(F)(F)F)[C@H]1F, C7H8F6N2O2

25
C7H8F6N2O2
O 1.817 -0.988 -3.073
N 0.797 -0.492 -2.261
C 1.008 0.724 -1.953
C 0.048 1.446 -1.054
N 0.729 1.793 0.204
C 0.442 0.727 1.172
C 1.724 0.014 1.538
F 1.440 -1.074 2.301
F 2.506 0.833 2.279
C -0.571 -0.222 0.509
O -1.536 -0.613 1.480
C -2.156 -1.779 1.238
F -3.054 -1.971 2.181
F -2.774 -1.791 0.050
F -1.313 -2.815 1.237
C -1.149 0.609 -0.633
F -2.095 1.475 -0.110
H 1.538 -1.892 -3.240
H 1.896 1.249 -2.293
H -0.288 2.356 -1.551
H 0.378 2.672 0.550
H 0.010 1.124 2.090
H 2.294 -0.310 0.667
H -0.078 -1.101 0.095
H -1.613 0.024 -1.421

Rotational constants (GHz): 0.519, 0.361, 0.303

## O/N=C\[C@@H]1N[C@@H](C(F)F)[C@@H](OC(F)(F)F)[C@@H]1F, C7H8F6N2O2

25
C7H8F6N2O2
O 0.481 1.130 -3.359
N 0.389 -0.235 -3.664
C 0.363 -0.934 -2.599
C 0.439 -0.394 -1.206
N 0.730 -1.435 -0.209
C -0.103 -1.201 0.975
C 0.718 -1.335 2.235
F 1.085 -2.633 2.383
F -0.051 -1.010 3.308
C -0.702 0.190 0.781
O 0.271 1.167 1.188
C -0.231 2.313 1.679
F -0.924 2.124 2.801
F -1.056 2.917 0.816
F 0.776 3.123 1.936
C -0.854 0.260 -0.732
F -1.934 -0.548 -1.062
H 0.520 1.534 -4.229
H 0.276 -2.000 -2.764
H 1.214 0.375 -1.177
H 0.568 -2.358 -0.580
H -0.926 -1.915 1.050
H 1.613 -0.719 2.238
H -1.636 0.328 1.319
H -1.025 1.256 -1.127

Rotational constants (GHz): 0.530, 0.374, 0.257